**Vibrations of COC/C=C\OCOc1ccccc1, C11H14O3, calculated (gas phase, harmonic)**

Frequencies (harmonic, cm-1): 35, 37, 58, 77, 109, 130, 182, 203, 236, 259, 319, 347, 393, 417, 436, 508, 527, 552, 614, 635, 702, 704, 766, 781, 795, 836, 905, 933, 946, 960, 980, 998, 1002, 1016, 1045, 1082, 1104, 1108, 1118, 1152, 1171, 1182, 1194, 1198, 1224, 1256, 1261, 1320, 1321, 1348, 1360, 1375, 1424, 1453, 1477, 1492, 1496, 1502, 1516, 1528, 1534, 1639, 1652, 1725, 3003, 3027, 3060, 3065, 3092, 3122, 3138, 3150, 3185, 3192, 3194, 3206, 3213, 3224
Zero-point energy: 146.6 kcal/mol
Entropy at 298.15 K (vibrations below 60 cm^-1 counted as 60): 485.0 J/(mol K)
Rotational constants (GHz): 0.903, 0.566, 0.421